Conformers, computed (gas phase, atoms numbered as in the SMILES, hydrogens last, machine-learned potential, ±0.004 eV):

CO/C=C/C=N/NC(C)=O

conformer: shape, relative energy (eV)
1: C1-O2-C3-C4 0°; C3-C4-C5-N6 -180°; C5-N6-N7-C8 -180°; N6-N7-C8-C9 0°, 0.000
2: C1-O2-C3-C4 -1°; C3-C4-C5-N6 179°; C5-N6-N7-C8 -1°; N6-N7-C8-C9 -179°, 0.071
3: C1-O2-C3-C4 173°; C3-C4-C5-N6 179°; C5-N6-N7-C8 178°; N6-N7-C8-C9 1°, 0.094
4: C1-O2-C3-C4 1°; C3-C4-C5-N6 14°; C5-N6-N7-C8 -179°; N6-N7-C8-C9 0°, 0.124
5: C1-O2-C3-C4 0°; C3-C4-C5-N6 1°; C5-N6-N7-C8 -180°; N6-N7-C8-C9 0°, 0.124

CO/C=C/C=N\NC(C)=O

1: C1-O2-C3-C4 0°; C3-C4-C5-N6 -179°; C5-N6-N7-C8 180°; N6-N7-C8-C9 1°, 0.000
2: C1-O2-C3-C4 177°; C3-C4-C5-N6 180°; C5-N6-N7-C8 -179°; N6-N7-C8-C9 -1°, 0.087
3: C1-O2-C3-C4 1°; C3-C4-C5-N6 -177°; C5-N6-N7-C8 -66°; N6-N7-C8-C9 -159°, 0.117
4: C1-O2-C3-C4 1°; C3-C4-C5-N6 43°; C5-N6-N7-C8 174°; N6-N7-C8-C9 10°, 0.135